## Computed bond dissociation enthalpies (gas phase, 298.15 K, some bonds left out, ±0.5 kcal/mol)

### SC1CCC(C2CC2)C1

| bond | radicals formed | bond dissociation enthalpy (kcal/mol) |
| --- | --- | --- |
| C-H | SC1CCC(C2[CH]C2)C1 + [H] | 108.7 |
| C-H | SC1CCC([C]2CC2)C1 + [H] | 106.0 |
| C-H | SC1C[CH]C(C2CC2)C1 + [H] | 96.5 |
| C-H | SC1[CH]C(C2CC2)CC1 + [H] | 96.3 |
| C-H | SC1[CH]CC(C2CC2)C1 + [H] | 96.1 |
| C-C | SC1C[CH]CC1 + [CH]1CC1 | 95.0 |
| C-H | SC1CC[C](C2CC2)C1 + [H] | 92.8 |
| C-H | S[C]1CCC(C2CC2)C1 + [H] | 90.7 |
| S-H | [S]C1CCC(C2CC2)C1 + [H] | 87.2 |
| C-S | [SH] + [CH]1CCC(C2CC2)C1 | 71.8 |

### C#Cn1cnc(CC)n1

| bond | radicals formed | bond dissociation enthalpy (kcal/mol) |
| --- | --- | --- |
| C-H | [C]#Cn1cnc(CC)n1 + [H] | 127.3 |
| C-H | C#Cn1[c]nc(CC)n1 + [H] | 118.9 |
| C-N | [C]#C + CCC1=N[N]C=N1 | 117.7 |
| C-C | C#Cn1cn[c]n1 + [CH2]C | 111.9 |
| C-H | C#Cn1cnc(C[CH2])n1 + [H] | 102.2 |
| C-H | C#Cn1cnc([CH]C)n1 + [H] | 89.7 |
| C-C | C#Cn1cnc([CH2])n1 + [CH3] | 81.0 |

### FC(Cc1ccco1)C1CO1

| bond | radicals formed | bond dissociation enthalpy (kcal/mol) |
| --- | --- | --- |
| C-H | FC(Cc1c[c]co1)C1CO1 + [H] | 120.2 |
| C-H | FC(Cc1[c]cco1)C1CO1 + [H] | 120.1 |
| C-H | FC(Cc1cc[c]o1)C1CO1 + [H] | 120.1 |
| C-C | [CH2]C(F)C1CO1 + [c]1ccco1 | 113.7 |
| C-F | [F] + [CH](Cc1ccco1)C1CO1 | 111.9 |
| C-H | FC(Cc1ccco1)C1[CH]O1 + [H] | 104.2 |
| C-H | FC(Cc1ccco1)[C]1CO1 + [H] | 103.5 |
| C-C | F[CH]Cc1ccco1 + [CH]1CO1 | 98.0 |
| C-H | F[C](Cc1ccco1)C1CO1 + [H] | 97.9 |
| C-H | FC([CH]c1ccco1)C1CO1 + [H] | 86.7 |
| C-C | F[CH]C1CO1 + [CH2]c1ccco1 | 75.5 |

### CNC1NCCCS1

| bond | radicals formed | bond dissociation enthalpy (kcal/mol) |
| --- | --- | --- |
| C-H | CNC1NC[CH]CS1 + [H] | 98.7 |
| N-H | C[N]C1NCCCS1 + [H] | 97.5 |
| N-H | CNC1[N]CCCS1 + [H] | 93.9 |
| C-H | [CH2]NC1NCCCS1 + [H] | 93.4 |
| C-H | CNC1NCC[CH]S1 + [H] | 92.9 |
| C-H | CN[C]1NCCCS1 + [H] | 88.3 |
| C-N | [CH3] + [NH]C1NCCCS1 | 81.1 |
| C-N | C[NH] + [CH]1NCCCS1 | 76.5 |

### CSC1CSSC1

| bond | radicals formed | bond dissociation enthalpy (kcal/mol) |
| --- | --- | --- |
| C-H | [CH2]SC1CSSC1 + [H] | 93.4 |
| C-H | CSC1[CH]SSC1 + [H] | 90.8 |
| C-H | CS[C]1CSSC1 + [H] | 90.5 |
| C-S | [CH3] + [S]C1CSSC1 | 74.4 |
| C-S | C[S] + [CH]1CSSC1 | 69.6 |

### CCOC(=O)C(O)N(C)C

| bond | radicals formed | bond dissociation enthalpy (kcal/mol) |
| --- | --- | --- |
| O-H | CCOC(=O)C([O])N(C)C + [H] | 110.0 |
| C-H | [CH2]COC(=O)C(O)N(C)C + [H] | 102.8 |
| C-O | CC[O] + CN(C)C(O)[C]=O | 101.3 |
| C-H | C[CH]OC(=O)C(O)N(C)C + [H] | 98.1 |
| C-H | [CH2]N(C)C(O)C(=O)OCC + [H] | 93.8 |
| C-C | [CH3] + [CH2]OC(=O)C(O)N(C)C | 90.9 |
| C-C | CCO[C]=O + CN(C)[CH]O | 87.1 |
| C-H | CCOC(=O)[C](O)N(C)C + [H] | 82.0 |
| C-O | CCOC(=O)[CH]N(C)C + [OH] | 81.6 |
| C-N | CCOC(=O)C(O)[N]C + [CH3] | 81.1 |
| C-N | CCOC(=O)[CH]O + C[N]C | 68.3 |